Reaction enthalpies from bond strengths (computed, gas phase, 298.15 K, bond dissociation enthalpies in kJ/mol, machine-learned potential, ±3 kJ/mol):

CS(=O)(=O)OCc1cccs1 + OO (hydrogen peroxide) -> CS(=O)(=O)O + OOCc1cccs1
Broken: S-O in CS(=O)(=O)OCc1cccs1 341, O-O in OO (hydrogen peroxide) 210
Formed: S-O in CS(=O)(=O)O 378, O-O in OOCc1cccs1 192
ΔH = 551 - 570 = -19 kJ/mol

CC(=O)c1ccc(Cc2ccccc2)cn1 + F (hydrogen fluoride) -> CF (fluoromethane) + O=Cc1ccc(Cc2ccccc2)cn1
Broken: C-C in CC(=O)c1ccc(Cc2ccccc2)cn1 370, F-H in F (hydrogen fluoride) 570
Formed: C-F in CF (fluoromethane) 461, C-H in O=Cc1ccc(Cc2ccccc2)cn1 390
ΔH = 940 - 851 = 89 kJ/mol

CC(=O)Oc1cc2ccc(CO)cc2o1 + [H][H] (hydrogen) -> CC(=O)O (acetic acid) + OCc1ccc2ccoc2c1
Broken: O-C in CC(=O)Oc1cc2ccc(CO)cc2o1 447, H-H in [H][H] (hydrogen) 435
Formed: O-H in CC(=O)O (acetic acid) 457, C-H in OCc1ccc2ccoc2c1 500
ΔH = 882 - 957 = -75 kJ/mol